**Tautomers (calculated, isolated molecules, 298.15 K, ±0.6 kcal/mol)**

tautomer A: tautomer B | ΔH (A to B) (kcal/mol) | ΔG (A to B) (kcal/mol) | B at equilibrium (%)
CC(O)=NCNCCc1ccccc1: CC(=O)NCNCCc1ccccc1 | -11.3 | -11.7 | >99
C=C(O)NCNCCc1ccccc1: CC(=O)NCNCCc1ccccc1 | -23.1 | -24.4 | >99